Computed positions (Å) and forces (eV/Å, ±0.009), distorted molecules. Atoms in the order of the SMILES, hydrogens last

# CC/C=N/C(=O)CN

Energy above the relaxed shape: 0.251 eV

atom	x (Å)	y (Å)	z (Å)	Fx (eV/Å)	Fy (eV/Å)	Fz (eV/Å)
C1	2.052	1.850	0.829	-0.873	0.861	2.636
C2	1.254	0.987	1.830	-0.306	0.469	0.270
C3	0.383	-0.022	1.190	-1.003	-1.071	-2.483
N4	0.284	-0.142	-0.110	0.514	0.797	1.356
C5	-0.539	-1.148	-0.646	-0.139	-0.716	1.681
O6	-0.486	-2.295	-0.236	0.006	0.286	-0.513
C7	-1.504	-0.693	-1.696	0.928	1.117	-1.276
N8	-2.445	-1.659	-2.187	0.557	-0.843	-0.480
H9	1.362	2.406	0.224	-0.135	0.196	-0.441
H10	2.653	1.225	0.254	1.062	-0.823	-1.125
H11	2.664	2.563	1.427	-0.280	-0.486	-0.613
H12	0.581	1.600	2.482	0.623	-0.310	-0.427
H13	1.907	0.433	2.516	0.025	0.192	-0.034
H14	-0.241	-0.710	1.787	0.361	0.368	0.150
H15	-2.014	0.210	-1.351	-0.063	-0.145	0.199
H16	-0.860	-0.283	-2.534	-0.676	-0.569	0.661
H17	-1.936	-2.522	-2.451	-0.534	0.779	0.291
H18	-3.080	-1.924	-1.452	-0.070	-0.104	0.148

# CC[C@@H]1CC[C@@H](CF)C1

Energy above the relaxed shape: 6.362 eV

atom	x (Å)	y (Å)	z (Å)	Fx (eV/Å)	Fy (eV/Å)	Fz (eV/Å)
C1	-0.548	0.287	2.896	-1.994	0.192	2.756
C2	0.636	0.114	2.147	3.020	-5.937	-3.281
C3	0.222	-0.385	0.732	6.098	8.631	-2.914
C4	1.572	-0.525	-0.378	0.455	-2.192	6.903
C5	0.951	-0.675	-1.650	-0.260	10.213	4.665
C6	-0.244	0.500	-1.525	1.814	-1.082	-8.414
C7	-1.510	0.108	-2.303	4.637	1.809	-5.488
F8	-1.860	-1.025	-1.823	-3.047	-3.653	2.197
C9	-0.555	0.791	-0.249	6.292	1.285	7.499
H10	-1.153	1.109	2.541	-0.183	0.240	0.091
H11	-1.160	-0.589	3.016	-0.403	-0.617	-0.986
H12	-0.319	0.371	3.930	0.234	1.162	1.203
H13	1.300	0.921	2.001	0.457	1.120	0.174
H14	1.398	-0.870	2.512	-2.159	2.819	-0.393
H15	-0.304	-1.160	0.542	-3.480	-5.695	-0.189
H16	2.359	0.247	-0.160	-1.166	-0.221	-0.696
H17	2.032	-1.460	0.138	-0.376	1.021	-1.461
H18	0.504	-1.430	-1.814	-5.494	-10.269	-1.677
H19	1.532	-0.445	-2.379	3.564	1.530	-4.884
H20	0.189	1.318	-2.133	-0.198	0.072	0.591
H21	-2.244	0.941	-2.417	0.073	-1.046	0.480
H22	-1.100	-0.247	-3.484	-1.229	1.662	2.706
H23	-1.463	0.726	0.045	-6.417	-0.266	1.397
H24	-0.166	1.778	0.122	-0.238	-0.777	-0.276

# CC[C@@H]1O[C@H]1c1ccc(C(F)(F)F)cc1

Energy above the relaxed shape: 0.531 eV

atom	x (Å)	y (Å)	z (Å)	Fx (eV/Å)	Fy (eV/Å)	Fz (eV/Å)
C1	1.886	-1.750	-3.774	-1.040	-3.058	0.961
C2	0.881	-0.707	-3.299	-0.048	-0.224	0.057
C3	0.732	-0.733	-1.808	-0.046	-0.040	0.022
O4	-0.010	-1.834	-1.272	0.015	0.039	-0.021
C5	-0.556	-0.519	-1.136	0.006	-0.013	-0.002
C6	-0.636	0.028	0.240	-0.006	-0.006	-0.002
C7	-1.467	1.116	0.505	-0.019	0.037	0.033
C8	-1.532	1.656	1.781	0.017	-0.030	-0.004
C9	-0.769	1.098	2.803	-0.006	0.013	0.001
C10	-0.862	1.698	4.174	-0.014	-0.024	-0.013
F11	-2.123	1.692	4.630	0.005	0.006	0.000
F12	-0.461	2.977	4.180	0.003	0.018	0.003
F13	-0.115	1.046	5.068	0.004	0.001	0.001
C14	0.054	0.008	2.552	-0.012	0.009	-0.026
C15	0.118	-0.526	1.271	0.026	-0.025	0.007
H16	1.506	-2.946	-3.411	1.174	3.635	-1.101
H17	2.871	-1.563	-3.347	-0.053	-0.178	0.069
H18	1.982	-1.736	-4.857	-0.064	-0.182	0.027
H19	-0.095	-0.891	-3.749	0.000	0.005	-0.001
H20	1.200	0.292	-3.601	0.046	0.000	-0.024
H21	1.623	-0.499	-1.231	0.017	0.001	0.005
H22	-1.419	-0.331	-1.766	0.003	0.004	0.003
H23	-2.067	1.541	-0.288	0.001	-0.002	-0.011
H24	-2.177	2.498	1.986	-0.001	0.003	-0.002
H25	0.635	-0.425	3.351	0.007	-0.008	0.015
H26	0.737	-1.388	1.065	-0.013	0.017	0.005